Calculated enthalpies of isomers of C3H8O3S (gas phase, 298.15 K, machine-learned potential, ±0.7 kJ/mol)

isomer	ΔH relative to the lowest isomer listed (kJ/mol)
C[S@](=O)[C@@H](O)CO	0
C[S@](=O)[C@H](O)CO	7